**Reaction thermochemistry (computed, isolated molecules, 298.15 K, ±0.7 kcal/mol)**

reaction	type	reaction enthalpy (kcal/mol)	Gibbs energy of reaction (kcal/mol)
NC(CCC(=O)O)OC(F)(F)F ⇌ CCC(N)OC(F)(F)F + carbon dioxide (O=C=O)	loss of carbon dioxide	-6.9	-17.7
COc1ccc2cc(CO)c(F)c(C)c2c1 + chlorine (ClCl) ⇌ COc1ccc2cc(CO)c(F)c(C)c2c1Cl + hydrogen chloride (Cl)	chlorination of the aromatic ring	-19.6	-18.8
CC(CCC(F)(F)F)S(C)(=O)=O + chlorine (ClCl) ⇌ CC(C(Cl)CC(F)(F)F)S(C)(=O)=O + hydrogen chloride (Cl)	chlorination of a saturated carbon	-26.6	-25.6
COCSCC(C)=O + hydrogen ([H][H]) ⇌ COCSCC(C)O	hydrogenation of the C=O bond	-15.7	-6.4
C=Cc1cnncn1 + hydrogen bromide (Br) ⇌ BrCCc1cnncn1	addition of hydrogen bromide to the C=C bond	-15.1	-4.5
FC(F)(F)c1ccccc1Br + hydrogen chloride (Cl) ⇌ FC(F)(F)c1ccccc1Cl + hydrogen bromide (Br)	exchange of bromine for chlorine	0.8	0.7
O=C(NCF)Nc1ccc(C(F)(F)F)cc1 + chlorine (ClCl) ⇌ O=C(NCF)Nc1ccc(C(F)(F)F)c(Cl)c1 + hydrogen chloride (Cl)	chlorination of the aromatic ring	-26.0	-25.1
NCc1nc(Cl)c[nH]1 + methane (C) ⇌ methylamine (CN) + Cc1nc(Cl)c[nH]1	exchange of groups with methane	5.9	3.3